**Calculated enthalpies of homolysis of Cc1ccc(C#N)[nH]1 (isolated molecules, 298.15 K, some bonds left out, ±1.9 kJ/mol)**

bond	radicals formed	enthalpy of homolysis (kJ/mol)
C-C	Cc1cc[c][nH]1 + [C]#N	595
C-H	Cc1c[c]c(C#N)[nH]1 + [H]	504
C-H	Cc1[c]cc(C#N)[nH]1 + [H]	502
C-C	[CH3] + N#Cc1cc[c][nH]1	469
C-H	[CH2]c1ccc(C#N)[nH]1 + [H]	366